Computed enthalpies of homolysis (isolated molecules, 298.15 K, some bonds left out, from a machine-learned potential, ±2 kJ/mol):

CC#CC=CC1CC1Oc1ccccc1:

| bond | radicals formed | enthalpy of homolysis (kJ/mol) |
| --- | --- | --- |
| C-O | CC#CC=CC1[CH]C1 + [O]c1ccccc1 | 329 |
| C-H | [CH2]C#CC=CC1CC1Oc1ccccc1 + [H] | 370 |
| C-H | CC#CC=C[C]1CC1Oc1ccccc1 + [H] | 394 |
| C-H | CC#C[C]=CC1CC1Oc1ccccc1 + [H] | 430 |
| C-H | CC#CC=CC1C[C]1Oc1ccccc1 + [H] | 438 |
| C-H | CC#CC=[C]C1CC1Oc1ccccc1 + [H] | 455 |
| C-H | CC#CC=CC1CC1Oc1[c]cccc1 + [H] | 480 |
| C-H | CC#CC=CC1CC1Oc1cc[c]cc1 + [H] | 481 |
| C-C | [CH]=CC#CC + [CH]1CC1Oc1ccccc1 | 483 |
| C-C | [CH3] + [C]#CC=CC1CC1Oc1ccccc1 | 507 |
| C-C | [C]#CC + [CH]=CC1CC1Oc1ccccc1 | 587 |

CC(=O)C1CC1C=CC(=O)O:

| bond | radicals formed | enthalpy of homolysis (kJ/mol) |
| --- | --- | --- |
| C-C | [CH3] + O=[C]C1CC1C=CC(=O)O | 360 |
| C-C | C[C]=O + O=C(O)C=CC1[CH]C1 | 398 |
| C-H | CC(=O)C1C[C]1C=CC(=O)O + [H] | 403 |
| C-H | [CH2]C(=O)C1CC1C=CC(=O)O + [H] | 410 |
| C-H | CC(=O)[C]1CC1C=CC(=O)O + [H] | 445 |
| C-C | [CH]=CC1CC1C(C)=O + O=[C]O | 449 |
| C-H | CC(=O)C1CC1[C]=CC(=O)O + [H] | 458 |
| C-O | CC(=O)C1CC1C=C[C]=O + [OH] | 461 |
| O-H | CC(=O)C1CC1C=CC([O])=O + [H] | 464 |
| C-H | CC(=O)C1[CH]C1C=CC(=O)O + [H] | 465 |
| C-H | CC(=O)C1CC1C=[C]C(=O)O + [H] | 478 |
| C-C | CC(=O)C1[CH]C1 + [CH]=CC(=O)O | 479 |

CC(=O)C1CC1C=CC1CCC1:

| bond | radicals formed | enthalpy of homolysis (kJ/mol) |
| --- | --- | --- |
| C-H | CC(=O)C1CC1C=C[C]1CCC1 + [H] | 353 |
| C-C | [CH3] + O=[C]C1CC1C=CC1CCC1 | 359 |
| C-C | C[C]=O + [CH]1CC1C=CC1CCC1 | 402 |
| C-H | CC(=O)C1C[C]1C=CC1CCC1 + [H] | 405 |
| C-H | [CH2]C(=O)C1CC1C=CC1CCC1 + [H] | 405 |
| C-H | CC(=O)C1CC1C=CC1C[CH]C1 + [H] | 423 |
| C-H | CC(=O)C1CC1C=CC1[CH]CC1 + [H] | 424 |
| C-C | [CH]=CC1CC1C(C)=O + [CH]1CCC1 | 432 |
| C-H | CC(=O)[C]1CC1C=CC1CCC1 + [H] | 440 |
| C-H | CC(=O)C1CC1[C]=CC1CCC1 + [H] | 450 |
| C-H | CC(=O)C1CC1C=[C]C1CCC1 + [H] | 455 |
| C-H | CC(=O)C1[CH]C1C=CC1CCC1 + [H] | 464 |
| C-C | CC(=O)C1[CH]C1 + [CH]=CC1CCC1 | 467 |

CC(=O)C1CC1C=CCCO:

| bond | radicals formed | enthalpy of homolysis (kJ/mol) |
| --- | --- | --- |
| C-C | [CH2]C=CC1CC1C(C)=O + [CH2]O | 306 |
| C-C | [CH3] + O=[C]C1CC1C=CCCO | 361 |
| C-H | CC(=O)C1CC1C=C[CH]CO + [H] | 364 |
| C-H | CC(=O)C1CC1C=CC[CH]O + [H] | 397 |
| C-C | C[C]=O + OCCC=CC1[CH]C1 | 401 |
| C-H | [CH2]C(=O)C1CC1C=CCCO + [H] | 402 |
| C-H | CC(=O)C1C[C]1C=CCCO + [H] | 405 |
| C-O | [CH2]CC=CC1CC1C(C)=O + [OH] | 406 |
| C-C | [CH]=CC1CC1C(C)=O + [CH2]CO | 436 |
| C-H | CC(=O)[C]1CC1C=CCCO + [H] | 448 |
| O-H | CC(=O)C1CC1C=CCC[O] + [H] | 450 |
| C-H | CC(=O)C1CC1[C]=CCCO + [H] | 451 |
| C-H | CC(=O)C1CC1C=[C]CCO + [H] | 453 |
| C-H | CC(=O)C1[CH]C1C=CCCO + [H] | 456 |
| C-C | CC(=O)C1[CH]C1 + [CH]=CCCO | 472 |

CC(=O)C1CC1C=CCN:

| bond | radicals formed | enthalpy of homolysis (kJ/mol) |
| --- | --- | --- |
| C-N | [CH2]C=CC1CC1C(C)=O + [NH2] | 291 |
| C-H | CC(=O)C1CC1C=C[CH]N + [H] | 321 |
| C-C | [CH3] + NCC=CC1CC1[C]=O | 357 |
| C-C | [CH]=CC1CC1C(C)=O + [CH2]N | 394 |
| C-C | C[C]=O + NCC=CC1[CH]C1 | 398 |
| C-H | CC(=O)C1C[C]1C=CCN + [H] | 399 |
| C-H | [CH2]C(=O)C1CC1C=CCN + [H] | 403 |
| N-H | CC(=O)C1CC1C=CC[NH] + [H] | 422 |
| C-H | CC(=O)[C]1CC1C=CCN + [H] | 438 |
| C-H | CC(=O)C1CC1[C]=CCN + [H] | 450 |
| C-H | CC(=O)C1CC1C=[C]CN + [H] | 454 |
| C-H | CC(=O)C1[CH]C1C=CCN + [H] | 455 |
| C-C | CC(=O)C1[CH]C1 + [CH]=CCN | 465 |

CC(=O)C1CC1C=CO:

| bond | radicals formed | enthalpy of homolysis (kJ/mol) |
| --- | --- | --- |
| O-H | CC(=O)C1CC1C=C[O] + [H] | 338 |
| C-C | [CH3] + O=[C]C1CC1C=CO | 358 |
| C-H | CC(=O)C1C[C]1C=CO + [H] | 395 |
| C-C | C[C]=O + OC=CC1[CH]C1 | 400 |
| C-H | [CH2]C(=O)C1CC1C=CO + [H] | 403 |
| C-H | CC(=O)[C]1CC1C=CO + [H] | 424 |
| C-H | CC(=O)C1CC1C=[C]O + [H] | 449 |
| C-H | CC(=O)C1[CH]C1C=CO + [H] | 453 |
| C-H | CC(=O)C1CC1[C]=CO + [H] | 458 |
| C-O | [CH]=CC1CC1C(C)=O + [OH] | 462 |
| C-C | CC(=O)C1[CH]C1 + [CH]=CO | 471 |

CC(=O)C=CC1CC1B(O)O:

| bond | radicals formed | enthalpy of homolysis (kJ/mol) |
| --- | --- | --- |
| C-C | [CH3] + O=[C]C=CC1CC1B(O)O | 350 |
| C-H | CC(=O)C=C[C]1CC1B(O)O + [H] | 393 |
| C-H | [CH2]C(=O)C=CC1CC1B(O)O + [H] | 408 |
| C-C | C[C]=O + [CH]=CC1CC1B(O)O | 415 |
| C-H | CC(=O)C=CC1C[C]1B(O)O + [H] | 432 |
| C-H | CC(=O)C=[C]C1CC1B(O)O + [H] | 449 |
| C-H | CC(=O)C=CC1[CH]C1B(O)O + [H] | 453 |
| C-H | CC(=O)[C]=CC1CC1B(O)O + [H] | 466 |
| C-C | [CH]=CC(C)=O + OB(O)C1[CH]C1 | 468 |
| O-H | CC(=O)C=CC1CC1B([O])O + [H] | 483 |
| C-B | CC(=O)C=CC1[CH]C1 + O[B]O | 484 |
| B-O | CC(=O)C=CC1CC1[B]O + [OH] | 625 |